Computed electron affinities of radicals (gas phase, 298.15 K, from a machine-learned potential, ±2 kJ/mol)

| radical | anion | electron affinity (kJ/mol) |
| --- | --- | --- |
| [CH2]C(=O)c1cc(CO)[nH]n1 | [CH2-]C(=O)c1cc(CO)[nH]n1 | 182.5 |
| [CH2]C(=O)N=CF | [CH2-]C(=O)N=CF | 223.5 |
| [CH2]C(=O)Oc1ccc2ccc(C=C)cc2n1 | C=Cc1ccc2ccc(OC([CH2-])=O)nc2c1 | 235.9 |
| CC(=O)c1cc(C[O])[nH]n1 | CC(=O)c1cc(C[O-])[nH]n1 | 277.3 |
| CC(=O)C1=N[N]C(CO)=C1 | CC(=O)c1cc(CO)[n-]n1 | 363.4 |